Conformers (computed, gas phase, atoms numbered as in the SMILES, hydrogens last, ±0.4 kJ/mol)

CS/C=C/C=N\CN

conformer: shape, energy above the lowest (kJ/mol)
1: C1-S2-C3-C4 -177°; C3-C4-C5-N6 -180°; C5-N6-C7-N8 -179°; N6-C7-N8-H17 58°, 0.0
2: C1-S2-C3-C4 -179°; C3-C4-C5-N6 179°; C5-N6-C7-N8 -100°; N6-C7-N8-H17 -55°, 4.8

CS/C=C\C=N\CN

1: C1-S2-C3-C4 164°; C3-C4-C5-N6 177°; C5-N6-C7-N8 -124°; N6-C7-N8-H17 59°, 0.0
2: C1-S2-C3-C4 -174°; C3-C4-C5-N6 -179°; C5-N6-C7-N8 124°; N6-C7-N8-H17 56°, 0.0
3: C1-S2-C3-C4 178°; C3-C4-C5-N6 179°; C5-N6-C7-N8 -180°; N6-C7-N8-H17 58°, 6.0

COCO[SiH2]c1ccc(OC)cc1

1: C1-O2-C3-O4 -70°; O2-C3-O4-Si5 -55°; C3-O4-Si5-C6 84°; O4-Si5-C6-C7 -86°; C8-C9-O10-C11 -180°, 0.0
2: C1-O2-C3-O4 69°; O2-C3-O4-Si5 58°; C3-O4-Si5-C6 -85°; O4-Si5-C6-C7 -98°; C8-C9-O10-C11 -1°, 0.0
3: C1-O2-C3-O4 68°; O2-C3-O4-Si5 60°; C3-O4-Si5-C6 -86°; O4-Si5-C6-C7 -101°; C8-C9-O10-C11 -179°, 0.6
4: C1-O2-C3-O4 -69°; O2-C3-O4-Si5 -54°; C3-O4-Si5-C6 -45°; O4-Si5-C6-C7 -95°; C8-C9-O10-C11 -180°, 1.1
5: C1-O2-C3-O4 -68°; O2-C3-O4-Si5 -59°; C3-O4-Si5-C6 -161°; O4-Si5-C6-C7 33°; C8-C9-O10-C11 180°, 5.2